Relaxed molecules: calculated positions (Å); atoms in no particular order

22
C9H11NO
H -0.224 -1.085 -1.625
C -0.381 0.228 0.062
H -0.215 1.419 1.845
H -3.988 1.740 -0.471
C 3.618 -1.098 1.036
H 2.046 0.651 2.409
H -3.855 1.577 -2.247
C 2.221 -0.655 0.713
N -2.490 0.437 -1.190
C -3.816 1.056 -1.296
H 2.050 -1.859 -1.050
H -2.120 1.460 0.512
C 1.558 0.270 1.521
C -1.708 0.746 -0.183
C 1.558 -1.133 -0.416
H 3.787 -2.126 0.719
H -4.550 0.255 -1.294
C 0.282 0.703 1.203
O -2.213 -0.379 -2.127
H 4.350 -0.472 0.525
C 0.278 -0.707 -0.750
H 3.813 -1.033 2.105

SMILES: Cc1ccc(/C=[N+](/C)[O-])cc1


26
C11H11NO3
C 0.806 1.312 0.334
C 1.304 -0.441 2.210
C 0.433 0.552 1.585
C -2.175 -2.185 -0.489
C -3.266 -0.258 -0.992
H 0.359 1.275 -1.767
H -0.633 0.452 1.752
H -2.243 -3.238 -0.251
C -0.930 -1.574 -0.578
H 2.273 -0.658 1.776
H -0.033 -2.154 -0.426
O 1.777 -1.251 -1.906
H -2.088 1.494 -1.366
C -2.073 0.443 -1.108
O 2.726 0.289 -0.593
H 0.861 -1.228 2.805
H -4.211 0.244 -1.157
C -0.868 -0.220 -0.894
H 2.560 2.337 -0.438
H 2.856 1.467 1.084
C 2.311 1.452 0.146
N -3.336 -1.555 -0.686
O 1.171 0.877 2.762
C 0.420 0.551 -0.947
C 1.672 -0.271 -1.229
H 0.330 2.290 0.376

SMILES: O=C1OC[C@H]([C@H]2CO2)[C@@H]1c1ccncc1


20
C8H10OS
C 3.211 -0.518 1.639
C 1.150 1.138 1.574
H 0.708 3.197 0.869
H 0.694 1.342 2.531
H -2.068 -2.258 0.235
C 2.271 0.238 1.615
C -2.578 -2.023 -0.697
H -0.251 -1.199 -2.198
H 4.041 -1.179 1.670
C 0.181 1.091 0.394
C -0.505 -0.531 -1.384
C 1.125 2.251 0.563
O -2.844 -0.114 -2.486
H 1.466 -0.047 -0.940
C 0.425 0.132 -0.692
S -2.248 -0.314 -1.143
H 1.963 2.304 -0.116
H -2.235 -2.666 -1.506
H -0.852 1.270 0.652
H -3.655 -2.114 -0.577

SMILES: C#C[C@H]1C[C@H]1/C=C\[S@](C)=O


21
C9H11P
C 1.571 -0.556 -1.177
H 2.311 -0.546 -1.967
H 3.033 -2.788 0.902
H 0.456 1.067 -2.020
H -1.552 1.948 -1.194
H -3.315 3.492 -0.631
H 2.541 -3.375 -0.682
C -0.332 -0.553 0.836
C -0.443 0.381 -0.200
C -1.510 1.385 -0.267
C -2.398 1.672 0.696
H -3.358 3.810 1.416
H 0.783 -2.171 1.677
C 2.805 -2.481 -0.117
H 3.710 -2.067 -0.559
C 0.524 0.356 -1.207
C 0.716 -1.461 0.863
H -1.070 -0.577 1.625
H -2.369 1.127 1.634
P -3.793 2.814 0.511
C 1.687 -1.479 -0.140

SMILES: Cc1ccc(/C=C/P)cc1


16
C4H8O2S2
S 1.854 -1.227 0.123
O 0.029 0.152 -1.196
H -1.571 0.370 3.346
H -2.430 -0.477 2.037
H -1.878 0.030 -0.556
H -0.758 -1.219 0.138
O -1.616 2.062 1.032
H 2.079 1.265 -2.277
S -0.671 0.944 1.256
H 3.106 -0.188 -2.193
C 2.088 0.176 -2.260
H -0.806 -1.046 2.570
C -1.453 -0.183 2.419
C 1.287 -0.301 -1.091
H 1.624 -0.173 -3.182
C -0.883 -0.184 -0.169

SMILES: CC(=S)OC[S@](C)=O


16
C5H7NO3
H -0.449 2.997 -0.663
C -0.579 -0.030 1.149
C -1.087 1.184 0.410
C -0.076 -1.605 -0.796
H -1.427 -0.674 1.397
H -0.112 0.278 2.083
H 2.124 -1.815 -0.787
H -1.164 -1.628 -0.934
H -1.931 1.691 0.864
O -1.200 1.038 -1.011
N 1.662 -0.674 0.666
O 2.591 -1.333 -0.070
C 0.417 -0.801 0.337
O 0.657 -2.229 -1.549
H 0.803 1.650 -0.613
C -0.228 1.953 -0.482

SMILES: O=C/C(C[C@H]1CO1)=N\O